Tautomeric equilibria (computed, isolated molecules, 298.15 K, ±1.7 to 4 kJ/mol):

{"tautomer_a": "COC(O)=CC=Cc1cccc(CO)c1", "tautomer_b": "COC(=O)CC=Cc1cccc(CO)c1", "delta_h_a_to_b_kj_per_mol": -82.8, "delta_g_a_to_b_kj_per_mol": -75.9}
{"tautomer_a": "CC(C)(COCC=C(O)c1ccc[nH]1)C1CCCC1(Cl)CF", "tautomer_b": "CC(C)(COCCC(=O)c1ccc[nH]1)C1CCCC1(Cl)CF", "delta_h_a_to_b_kj_per_mol": -64.1, "delta_g_a_to_b_kj_per_mol": -65.4}
{"tautomer_a": "CC(C)(COCCC(=O)C1=CCC=N1)C1CCCC1(Cl)CF", "tautomer_b": "CC(C)(COCCC(=O)c1ccc[nH]1)C1CCCC1(Cl)CF", "delta_h_a_to_b_kj_per_mol": -97.7, "delta_g_a_to_b_kj_per_mol": -92.4}
{"tautomer_a": "CC(C)(COCC=C(O)C1=CCC=N1)C1CCCC1(Cl)CF", "tautomer_b": "CC(C)(COCCC(=O)c1ccc[nH]1)C1CCCC1(Cl)CF", "delta_h_a_to_b_kj_per_mol": -129.8, "delta_g_a_to_b_kj_per_mol": -129.1}
{"tautomer_a": "CC(C)(COCCC(O)=C1C=CC=N1)C1CCCC1(Cl)CF", "tautomer_b": "CC(C)(COCCC(=O)c1ccc[nH]1)C1CCCC1(Cl)CF", "delta_h_a_to_b_kj_per_mol": -74.5, "delta_g_a_to_b_kj_per_mol": -75.8}
{"tautomer_a": "[O-][N+](O)=Cc1ccc(Cl)cc1", "tautomer_b": "O=[N+]([O-])Cc1ccc(Cl)cc1", "delta_h_a_to_b_kj_per_mol": -29.3, "delta_g_a_to_b_kj_per_mol": -30.5}
{"tautomer_a": "C=C(O)C1=C(O)C(C2CCC2)CC1", "tautomer_b": "CC(=O)C1CCC(C2CCC2)C1=O", "delta_h_a_to_b_kj_per_mol": -66.2, "delta_g_a_to_b_kj_per_mol": -67.2}
{"tautomer_a": "CC(O)=C1CCC(C2CCC2)C1=O", "tautomer_b": "CC(=O)C1CCC(C2CCC2)C1=O", "delta_h_a_to_b_kj_per_mol": 6.7, "delta_g_a_to_b_kj_per_mol": 6.0}
{"tautomer_a": "C=C(O)C1CCC(C2CCC2)=C1O", "tautomer_b": "CC(=O)C1CCC(C2CCC2)C1=O", "delta_h_a_to_b_kj_per_mol": -91.2, "delta_g_a_to_b_kj_per_mol": -92.2}
{"tautomer_a": "CC(=O)C1=C(O)C(C2CCC2)CC1", "tautomer_b": "CC(=O)C1CCC(C2CCC2)C1=O", "delta_h_a_to_b_kj_per_mol": 2.4, "delta_g_a_to_b_kj_per_mol": 2.3}
{"tautomer_a": "C=C(O)Nc1ccn(C(C)C)c1", "tautomer_b": "CC(=O)Nc1ccn(C(C)C)c1", "delta_h_a_to_b_kj_per_mol": -109.9, "delta_g_a_to_b_kj_per_mol": -110.5}
{"tautomer_a": "CC(O)=Nc1ccn(C(C)C)c1", "tautomer_b": "CC(=O)Nc1ccn(C(C)C)c1", "delta_h_a_to_b_kj_per_mol": -50.8, "delta_g_a_to_b_kj_per_mol": -53.8}
{"tautomer_a": "C#CC1=NNC(=NS(=O)(=O)c2cncn2C)C1C(=O)O", "tautomer_b": "C#Cc1[nH]nc(NS(=O)(=O)c2cncn2C)c1C(=O)O", "delta_h_a_to_b_kj_per_mol": -70.8, "delta_g_a_to_b_kj_per_mol": -66.7}
{"tautomer_a": "C#CC1=NN=C(NS(=O)(=O)c2cncn2C)C1C(=O)O", "tautomer_b": "C#Cc1[nH]nc(NS(=O)(=O)c2cncn2C)c1C(=O)O", "delta_h_a_to_b_kj_per_mol": -93.0, "delta_g_a_to_b_kj_per_mol": -92.7}
{"tautomer_a": "C#Cc1[nH][nH]c(=NS(=O)(=O)c2cncn2C)c1C(=O)O", "tautomer_b": "C#Cc1[nH]nc(NS(=O)(=O)c2cncn2C)c1C(=O)O", "delta_h_a_to_b_kj_per_mol": -53.2, "delta_g_a_to_b_kj_per_mol": -52.7}
{"tautomer_a": "C#CC1=NN=C(NS(=O)(=O)c2cncn2C)C1=C(O)O", "tautomer_b": "C#Cc1[nH]nc(NS(=O)(=O)c2cncn2C)c1C(=O)O", "delta_h_a_to_b_kj_per_mol": -105.4, "delta_g_a_to_b_kj_per_mol": -108.6}
{"tautomer_a": "CC(O)=CC(N)(O)CF", "tautomer_b": "CC(=O)CC(N)(O)CF", "delta_h_a_to_b_kj_per_mol": -31.5, "delta_g_a_to_b_kj_per_mol": -33.4}
{"tautomer_a": "C=C(O)CC(N)(O)CF", "tautomer_b": "CC(=O)CC(N)(O)CF", "delta_h_a_to_b_kj_per_mol": -48.3, "delta_g_a_to_b_kj_per_mol": -49.9}
{"tautomer_a": "N=C(O)c1cnccc1O", "tautomer_b": "NC(=O)c1cnccc1O", "delta_h_a_to_b_kj_per_mol": -69.4, "delta_g_a_to_b_kj_per_mol": -71.0}
{"tautomer_a": "NC(=O)C1C=NC=CC1=O", "tautomer_b": "NC(=O)c1cnccc1O", "delta_h_a_to_b_kj_per_mol": -110.7, "delta_g_a_to_b_kj_per_mol": -108.6}
{"tautomer_a": "N=C(O)C1C=NC=CC1=O", "tautomer_b": "NC(=O)c1cnccc1O", "delta_h_a_to_b_kj_per_mol": -164.2, "delta_g_a_to_b_kj_per_mol": -163.7}